Enthalpies of isomers, calculated (isolated molecules, 298.15 K)

C6H10OS2 (±0.8 kJ/mol)

isomer: relative enthalpy (kJ/mol)
C1C[C@H]2SCOC[C@@H]2S1: 0
C1C[C@@H]2SCOC[C@@H]2S1: 0

C6H12ClFN2 (±0.8 kJ/mol)

C[C@@]1(Cl)NC[C@H](F)C[C@@H]1N: 0
C[C@@]1(Cl)NC[C@@H](F)C[C@H]1N: 3
C[C@@]1(Cl)NC[C@H](F)C[C@H]1N: 6
C[C@@]1(Cl)NC[C@@H](F)C[C@@H]1N: 13

C12H20OS (±3 kJ/mol)

C1CC[C@@H]2[C@@H](C1)CO[C@@H]1CCCS[C@@H]21: 0
C=C[C@@H](S/C=C\CC(C)=O)C(C)(C)C: 119

C9H11NOS (±0.9 kJ/mol)

CC(=O)C[C@@H]1N[C@@H]1c1cccs1: 0
CC(=O)C[C@@H]1N[C@H]1c1cccs1: 6

C10H8FNO3 (±1 kJ/mol)

O=C(O)/C=N/C(=O)Cc1ccc(F)cc1: 0
O=C(O)/C=N\C(=O)Cc1ccc(F)cc1: 3

C5H7N3O2 (±1.9 kJ/mol)

NCc1nc(C(=O)O)c[nH]1: 0
NC(=O)c1nc(CO)c[nH]1: 5
CC(=O)Nc1c[nH]c(O)n1: 5
NC(=O)c1c[nH]c(CO)n1: 7
COc1nc(C(N)=O)c[nH]1: 28
COc1c[nH]c(C(N)=O)n1: 37
CC(=O)Oc1c[nH]c(N)n1: 38
COC(=O)c1c[nH]c(N)n1: 39
CC(=O)Oc1nc(N)c[nH]1: 43
COC(=O)c1nc(N)c[nH]1: 46
CCc1nc([N+](=O)[O-])c[nH]1: 324
CCc1c[nH]c([N+](=O)[O-])n1: 334